Computed proton affinities (gas phase, 298.15 K, ±3 kJ/mol):

FCC(c1ccccc1)c1ccncc1:

ion formed: atom, proton affinity (kJ/mol)
FCC(c1ccccc1)c1cc[nH+]cc1: N, 955

N#CC(Cc1ccccc1)c1ccccc1:

[NH+]#CC(Cc1ccccc1)c1ccccc1: N, 823

N#CC(OC(F)(F)F)c1ccccc1:

[NH+]#CC(OC(F)(F)F)c1ccccc1: N, 773

N#CC(c1ccccc1)c1ccc(F)cc1:

[NH+]#CC(c1ccccc1)c1ccc(F)cc1: N, 811

N#CCC(CCO)c1ccccc1:

N#CCC(CC[OH2+])c1ccccc1: O, 836
[NH+]#CCC(CCO)c1ccccc1: N, 824

N#CCC(Cc1ccccc1)c1ccccc1:

[NH+]#CCC(Cc1ccccc1)c1ccccc1: N, 836

N#CCC(S)c1ccccc1:

[NH+]#CCC(S)c1ccccc1: N, 803
N#CCC([SH2+])c1ccccc1: S, 788

N#Cc1ccc(C(C#N)c2ccccc2)cc1:

N#CC(c1ccccc1)c1ccc(C#[NH+])cc1: N, 812
N#Cc1ccc(C(C#[NH+])c2ccccc2)cc1: N, 793

N#Cc1ccc(C(Cl)c2ccccc2)cc1:

[NH+]#Cc1ccc(C(Cl)c2ccccc2)cc1: N, 819

N#Cc1ccc(C(F)c2ccccc2)cc1:

[NH+]#Cc1ccc(C(F)c2ccccc2)cc1: N, 820

NC(=O)C(OC(F)(F)F)c1ccccc1:

NC(=[OH+])C(OC(F)(F)F)c1ccccc1: O, 868